Distorted molecules, calculated forces (eV/Å, ±0.009) and positions (Å). Atoms in the order of the SMILES, hydrogens last

N#CCCO[SiH2]F:

Energy above the relaxed shape: 0.642 eV

N1: force (2.477, 0.135, -0.028); at (-1.927, -0.949, -1.796)
C2: force (-4.468, -0.438, -0.053); at (-0.754, -0.888, -1.686)
C3: force (4.026, -1.973, -1.994); at (0.597, -0.757, -1.324)
C4: force (2.898, -1.637, 1.987); at (0.840, 0.282, -0.287)
O5: force (-0.056, 0.976, -1.825); at (0.339, -0.243, 0.998)
Si6: force (0.523, 0.675, 0.622); at (-0.789, 0.594, 1.823)
F7: force (-0.646, -0.320, -0.283); at (0.055, 1.649, 2.705)
H8: force (-1.117, 1.689, -0.151); at (1.065, -1.782, -1.025)
H9: force (-1.091, 0.081, 1.705); at (1.217, -0.552, -2.300)
H10: force (-1.220, 1.427, 0.123); at (0.499, 1.213, -0.623)
H11: force (-1.655, -0.433, -0.102); at (1.975, 0.436, -0.160)
H12: force (0.286, -0.485, 0.365); at (-1.667, 1.422, 0.928)
H13: force (0.043, 0.302, -0.366); at (-1.437, -0.350, 2.768)

O=C(O)c1ccco1:

Energy above the relaxed shape: 0.744 eV

O1: force (1.184, -3.332, 7.027); at (0.317, -2.226, 1.280)
C2: force (-1.190, 2.825, -7.278); at (0.152, -1.715, 0.291)
O3: force (0.029, 1.025, 0.495); at (0.031, -2.424, -0.899)
C4: force (-0.043, -4.775, -3.351); at (0.037, -0.243, 0.104)
C5: force (-0.512, 4.145, 2.096); at (0.150, 0.673, 0.992)
C6: force (0.716, 1.407, 3.200); at (-0.107, 1.923, 0.256)
C7: force (-0.390, -0.376, -4.379); at (-0.280, 1.561, -0.987)
O8: force (0.044, 1.499, 1.638); at (-0.195, 0.186, -1.184)
H9: force (0.004, -0.243, 0.052); at (0.140, -3.342, -0.644)
H10: force (0.186, -0.155, -0.007); at (0.256, 0.570, 2.055)
H11: force (-0.042, -1.586, -0.666); at (-0.100, 2.973, 0.672)
H12: force (0.013, -0.435, 1.173); at (-0.415, 2.112, -1.944)

N#CC[C@H]1C(=O)N[C@@H]1CN:

Energy above the relaxed shape: 3.010 eV

N1: force (6.222, -11.550, 2.274); at (-0.188, -3.476, -0.575)
C2: force (-8.555, 12.937, -2.488); at (-0.647, -2.528, -0.764)
C3: force (5.274, -1.225, 0.172); at (-1.605, -1.281, -0.958)
C4: force (-0.333, -1.756, -2.186); at (-0.575, -0.069, -0.891)
C5: force (1.161, 3.401, 2.085); at (-1.354, 1.203, -0.782)
O6: force (0.515, -1.407, 0.287); at (-2.154, 1.887, -1.382)
N7: force (-0.566, -1.061, -2.525); at (-0.654, 1.511, 0.471)
C8: force (-3.542, -3.620, 1.236); at (0.150, 0.297, 0.453)
C9: force (-1.193, -0.339, -4.112); at (1.646, 0.376, 0.465)
N10: force (6.062, 4.554, 2.568); at (1.907, 0.988, 1.649)
H11: force (-0.168, 0.155, -0.774); at (-2.112, -1.382, -1.887)
H12: force (-1.250, -0.064, 1.605); at (-2.277, -1.247, -0.172)
H13: force (-0.924, 0.702, 1.487); at (0.101, -0.217, -1.818)
H14: force (-0.007, 0.365, 0.318); at (-0.704, 2.252, 1.134)
H15: force (1.633, 2.012, -1.943); at (-0.314, -0.516, 1.318)
H16: force (0.499, -1.111, 1.334); at (1.813, 1.074, -0.442)
H17: force (-0.321, 0.618, -0.423); at (2.106, -0.632, 0.337)
H18: force (-4.565, -1.836, -0.171); at (3.081, 1.421, 1.703)
H19: force (0.058, -0.774, 1.256); at (1.867, 0.321, 2.371)

CSCOC(=O)CC(N)=O:

Energy above the relaxed shape: 1.104 eV

C1: force (-1.143, -3.624, -0.963); at (-0.486, 3.004, 1.411)
S2: force (0.543, 0.867, 0.808); at (-0.398, 2.573, -0.409)
C3: force (-1.393, 0.666, 7.718); at (-1.568, 1.271, -0.502)
O4: force (1.730, -1.237, -0.643); at (-1.198, 0.042, 0.172)
C5: force (-1.942, 2.755, -2.655); at (-0.350, -0.789, -0.563)
O6: force (0.236, -0.699, 1.954); at (-0.168, -0.516, -1.754)
C7: force (0.068, 1.325, 1.679); at (0.096, -1.989, 0.148)
C8: force (-0.482, 0.852, -4.133); at (1.563, -2.264, 0.046)
N9: force (1.875, -0.107, 0.017); at (2.087, -2.045, -1.216)
O10: force (1.650, -1.257, 2.902); at (2.187, -2.744, 0.913)
H11: force (-0.335, 0.915, -0.318); at (-0.222, 2.047, 1.935)
H12: force (0.067, 0.335, 0.024); at (-1.503, 3.274, 1.669)
H13: force (1.282, 1.712, 0.242); at (0.246, 3.689, 1.648)
H14: force (1.848, 0.026, -1.643); at (-2.525, 1.498, 0.166)
H15: force (-1.348, -0.998, -5.410); at (-1.831, 1.142, -1.424)
H16: force (-0.165, -0.526, -0.150); at (-0.109, -1.805, 1.206)
H17: force (-0.474, -0.985, -0.194); at (-0.466, -2.796, -0.245)
H18: force (0.069, -0.272, 0.499); at (1.609, -1.483, -1.916)
H19: force (-2.089, 0.254, 0.266); at (3.133, -2.180, -1.314)

C=C(C)C(=O)[C@H]1CO1:

Energy above the relaxed shape: 0.285 eV

C1: force (2.094, 3.308, 5.656); at (1.643, -0.839, -0.304)
C2: force (0.355, -1.458, -1.684); at (0.973, 0.094, 0.476)
C3: force (0.173, -0.217, -0.158); at (1.508, 0.750, 1.711)
C4: force (0.045, 0.087, 0.125); at (-0.422, 0.462, 0.113)
O5: force (-0.068, 0.036, 0.023); at (-1.093, 1.142, 0.862)
C6: force (-0.045, -0.012, -0.009); at (-1.020, -0.035, -1.177)
C7: force (0.025, 0.029, -0.018); at (-2.399, -0.543, -1.136)
O8: force (0.003, -0.025, 0.013); at (-2.107, 0.739, -1.668)
H9: force (-1.092, -0.020, -0.748); at (2.674, -1.079, 0.072)
H10: force (-1.453, -1.710, -3.153); at (1.283, -1.284, -1.113)
H11: force (-0.015, -0.013, -0.021); at (0.899, 0.488, 2.575)
H12: force (-0.005, 0.009, 0.014); at (2.537, 0.445, 1.890)
H13: force (-0.008, -0.009, -0.031); at (1.465, 1.834, 1.617)
H14: force (0.002, -0.001, -0.013); at (-0.355, -0.397, -1.947)
H15: force (-0.005, -0.006, 0.002); at (-2.707, -1.287, -1.859)
H16: force (-0.005, 0.003, 0.005); at (-2.911, -0.528, -0.183)

CC(=O)OC#CC[C@H]1CO1:

Energy above the relaxed shape: 2.502 eV

C1: force (0.012, -0.025, -0.017); at (-0.435, 0.006, 4.058)
C2: force (-0.002, 0.069, 0.032); at (-0.223, 0.203, 2.593)
O3: force (0.009, -0.035, -0.004); at (0.059, 1.206, 2.018)
O4: force (0.014, -0.051, -0.096); at (-0.406, -1.012, 1.937)
C5: force (-0.011, 0.004, 0.028); at (-0.226, -0.997, 0.630)
C6: force (0.036, 0.359, -0.237); at (-0.066, -1.061, -0.558)
C7: force (2.295, -3.102, 0.885); at (0.113, -1.069, -2.010)
C8: force (-12.825, 1.729, 2.480); at (0.081, 0.173, -2.649)
C9: force (4.410, 3.402, -0.235); at (0.815, 1.273, -2.824)
O10: force (2.221, -0.586, -2.962); at (0.280, 0.509, -3.914)
H11: force (-0.001, 0.010, 0.000); at (-0.317, 0.955, 4.566)
H12: force (-0.005, 0.006, 0.002); at (0.288, -0.715, 4.432)
H13: force (-0.010, 0.001, 0.000); at (-1.429, -0.399, 4.233)
H14: force (-0.042, 0.343, -0.196); at (-0.525, -1.832, -2.457)
H15: force (0.535, -1.325, 0.467); at (1.143, -1.316, -2.267)
H16: force (3.028, -1.142, 0.017); at (-1.240, 0.618, -2.443)
H17: force (-0.412, -0.286, 0.537); at (0.558, 2.324, -2.835)
H18: force (0.749, 0.629, -0.699); at (1.836, 1.032, -2.557)

COc1ccc([C@H](N[C@@H]2CO2)C(=O)O)cc1:

Energy above the relaxed shape: 9.442 eV

C1: force (0.114, 5.063, 4.508); at (-1.205, -1.650, -4.540)
O2: force (-2.311, -6.149, -11.875); at (0.217, -1.355, -3.720)
C3: force (-3.920, 4.757, 13.968); at (0.304, -0.770, -2.717)
C4: force (1.528, -1.317, -4.668); at (1.448, -0.747, -1.923)
C5: force (6.014, -0.578, 1.365); at (1.604, -0.163, -0.706)
C6: force (-10.968, 3.824, 3.205); at (0.612, 0.201, -0.003)
C7: force (4.179, -1.406, -1.048); at (0.453, 1.015, 1.323)
N8: force (0.603, -1.297, 1.626); at (-0.617, 0.591, 2.205)
C9: force (-1.221, 7.374, 10.211); at (-0.259, -0.755, 2.657)
C10: force (4.106, -2.122, -7.667); at (-0.629, -1.046, 4.416)
O11: force (-2.072, 0.637, 0.927); at (0.732, -0.882, 3.693)
C12: force (-5.912, 4.065, 8.412); at (0.511, 2.437, 1.099)
O13: force (2.733, -2.762, -4.822); at (-0.162, 3.166, 2.041)
O14: force (2.928, -7.816, -3.581); at (1.342, 3.016, 0.367)
C15: force (1.046, -3.410, -1.813); at (-0.813, 0.250, -0.616)
C16: force (6.446, 1.596, -0.950); at (-1.039, -0.448, -1.811)
H17: force (0.712, 0.245, -0.642); at (-1.868, -2.215, -3.852)
H18: force (0.952, -2.809, 0.290); at (-1.633, -0.541, -4.737)
H19: force (0.881, -1.547, -2.494); at (-0.794, -2.093, -5.346)
H20: force (0.197, 0.575, 1.143); at (2.244, -1.205, -2.553)
H21: force (-1.461, -0.711, -2.047); at (2.596, -0.020, -0.071)
H22: force (-1.673, -0.224, 0.685); at (1.584, 0.936, 1.663)
H23: force (1.245, -0.950, -2.651); at (-0.861, 1.196, 3.079)
H24: force (-0.160, -6.620, -5.752); at (-0.232, -1.480, 2.084)
H25: force (-1.297, 3.232, 1.789); at (-1.134, -0.306, 4.844)
H26: force (-0.235, -1.132, 0.595); at (-0.864, -2.060, 4.500)
H27: force (-0.805, 8.550, 0.875); at (1.270, 3.861, 0.424)
H28: force (0.930, 0.936, 1.237); at (-1.822, 0.393, -0.219)
H29: force (-2.576, -0.005, -0.827); at (-1.835, -0.279, -2.432)

CC(C)(C)[C@H]1C[C@@H]1S:

Energy above the relaxed shape: 10.696 eV

C1: force (2.032, 18.409, -7.998); at (-0.749, -0.039, 2.040)
C2: force (6.626, 1.789, 12.269); at (0.096, 0.181, 0.549)
C3: force (-13.853, -1.440, 14.312); at (0.734, 1.625, 0.353)
C4: force (-2.107, 5.172, 5.548); at (1.383, -0.716, 1.017)
C5: force (-6.300, -4.942, -5.494); at (-0.415, -0.588, -0.380)
C6: force (6.974, 7.241, 3.944); at (-1.399, -0.060, -1.571)
C7: force (1.185, 2.003, -5.142); at (0.061, -0.504, -1.702)
S8: force (-0.634, 0.833, -2.228); at (0.341, -1.977, -2.712)
H9: force (1.607, 0.327, 1.220); at (-0.537, 0.600, 2.840)
H10: force (2.009, -2.748, 0.738); at (-1.777, 0.801, 1.720)
H11: force (-5.538, -14.208, 2.763); at (-1.076, -0.814, 2.209)
H12: force (-0.158, -0.671, -0.913); at (1.133, 2.117, 1.261)
H13: force (7.489, 1.282, -14.767); at (1.076, 1.662, -0.424)
H14: force (3.741, 0.380, 0.491); at (-0.542, 2.025, 0.158)
H15: force (-2.284, -0.890, -2.188); at (2.060, -0.117, 2.031)
H16: force (4.720, -0.533, -4.501); at (2.156, -0.545, 0.473)
H17: force (-0.519, -3.158, 0.413); at (1.188, -1.530, 1.591)
H18: force (0.970, 0.815, 0.328); at (-0.860, -1.586, -0.140)
H19: force (0.795, -2.466, -0.947); at (-1.626, 1.091, -1.368)
H20: force (-5.665, -4.434, -1.796); at (-2.185, -0.536, -1.769)
H21: force (-1.838, -1.831, 1.055); at (0.840, 0.339, -2.022)
H22: force (0.751, -0.931, 2.891); at (-0.060, -1.421, -4.084)